Bonds broken and formed (computed, isolated molecules, 298.15 K, bond dissociation enthalpies in kJ/mol, ±1.9 kJ/mol)

COc1c[nH]nn1 + methane, C → ethane, CC + Oc1c[nH]nn1; broken C-O in COc1c[nH]nn1 269.7, C-H in methane, C 438.0; formed C-C in ethane, CC 376.5, O-H in Oc1c[nH]nn1 366.2; ΔH 707.7 - 742.7 = -35.0 kJ/mol